**Effects of one substituent (computed, isolated molecules, 298.15 K, machine-learned potential, ±0.03 eV)**

**Bond dissociation enthalpy**

substituent: molecule; product; bond dissociation enthalpy (eV)
cyclopropyl: COc1ccc(CC(=O)NCC2CC2)cc1; COc1ccc(CC(=O)[N]CC2CC2)cc1 + [H]; 4.647
oxiranyl: COc1ccc(CC(=O)NCC2CO2)cc1; COc1ccc(CC(=O)[N]CC2CO2)cc1 + [H]; 4.763
acetyl: COc1ccc(CC(=O)NCC(C)=O)cc1; COc1ccc(CC(=O)[N]CC(C)=O)cc1 + [H]; 4.786
dihydroxyboryl: COc1ccc(CC(=O)NCB(O)O)cc1; COc1ccc(CC(=O)[N]CB(O)O)cc1 + [H]; 4.592
acetamido: COc1ccc(CC(=O)NCNC(C)=O)cc1; COc1ccc(CC(=O)[N]CNC(C)=O)cc1 + [H]; 4.790
H: CNC(=O)Cc1ccc(OC)cc1; C[N]C(=O)Cc1ccc(OC)cc1 + [H]; 4.672

**Deprotonation enthalpy**

substituent: molecule; product; deprotonation enthalpy (eV)
carboxy: CC(=O)CNc1cccc(C(=O)O)c1; CC(=O)C[N-]c1cccc(C(=O)O)c1; 15.250
cyano: CC(=O)CNc1cccc(C#N)c1; CC(=O)C[N-]c1cccc(C#N)c1; 15.035
hydroxy: CC(=O)CNc1cccc(O)c1; CC(=O)C[N-]c1cccc(O)c1; 15.431
isopropyl: CC(=O)CNc1cccc(C(C)C)c1; CC(=O)C[N-]c1cccc(C(C)C)c1; 15.491
methylthio: CSc1cccc(NCC(C)=O)c1; CSc1cccc([N-]CC(C)=O)c1; 15.357
formyl: CC(=O)CNc1cccc(C=O)c1; CC(=O)C[N-]c1cccc(C=O)c1; 15.189
acetamido: CC(=O)CNc1cccc(NC(C)=O)c1; CC(=O)C[N-]c1cccc(NC(C)=O)c1; 15.382
acetoxy: CC(=O)CNc1cccc(OC(C)=O)c1; CC(=O)C[N-]c1cccc(OC(C)=O)c1; 15.366
cyclopropyl: CC(=O)CNc1cccc(C2CC2)c1; CC(=O)C[N-]c1cccc(C2CC2)c1; 15.514
carbamoyl: CC(=O)CNc1cccc(C(N)=O)c1; CC(=O)C[N-]c1cccc(C(N)=O)c1; 15.251
dimethylamino: CC(=O)CNc1cccc(N(C)C)c1; CC(=O)C[N-]c1cccc(N(C)C)c1; 15.535
ethyl: CCc1cccc(NCC(C)=O)c1; CCc1cccc([N-]CC(C)=O)c1; 15.493
mercapto: CC(=O)CNc1cccc(S)c1; CC(=O)C[N-]c1cccc(S)c1; 15.300
methyl: CC(=O)CNc1cccc(C)c1; CC(=O)C[N-]c1cccc(C)c1; 15.504
vinyl: C=Cc1cccc(NCC(C)=O)c1; C=Cc1cccc([N-]CC(C)=O)c1; 15.412
methoxycarbonyl: COC(=O)c1cccc(NCC(C)=O)c1; COC(=O)c1cccc([N-]CC(C)=O)c1; 15.304
benzyl: CC(=O)CNc1cccc(Cc2ccccc2)c1; CC(=O)C[N-]c1cccc(Cc2ccccc2)c1; 15.433
trifluoromethyl: CC(=O)CNc1cccc(C(F)(F)F)c1; CC(=O)C[N-]c1cccc(C(F)(F)F)c1; 15.138
ethynyl: C#Cc1cccc(NCC(C)=O)c1; C#Cc1cccc([N-]CC(C)=O)c1; 15.313
chloro: CC(=O)CNc1cccc(Cl)c1; CC(=O)C[N-]c1cccc(Cl)c1; 15.228

**Exchange of bromine for chlorine with Cl**

substituent: molecule; product; reaction enthalpy (eV)
cyclopropyl: CC(=O)CC(Br)CCC1CC1; CC(=O)CC(Cl)CCC1CC1 + Br; 0.114
chloro: CC(=O)CC(Br)CCCl; CC(=O)CC(Cl)CCCl + Br; 0.080
2-thienyl: CC(=O)CC(Br)CCc1cccs1; CC(=O)CC(Cl)CCc1cccs1 + Br; 0.025
hydroxymethyl: CC(=O)CC(Br)CCCO; CC(=O)CC(Cl)CCCO + Br; 0.006
propargyl: C#CCCCC(Br)CC(C)=O; C#CCCCC(Cl)CC(C)=O + Br; 0.100
carboxymethyl: CC(=O)CC(Br)CCCC(=O)O; CC(=O)CC(Cl)CCCC(=O)O + Br; 0.088
H: CCC(Br)CC(C)=O; CCC(Cl)CC(C)=O + Br; 0.081